Computed dissociation curves (gas phase, molecules kept rigid in the shapes that they have in contact, zero with the same shapes far apart, from a machine-learned potential, ±0.4 kJ/mol):

C#C/C=N/N and formamide, NC=O, N···H

distance (Å)  interaction energy (kJ/mol)
1.71          -23.6
1.91          -37.7
2.11          -40.9
2.31          -39.0
2.51          -35.0
2.81          -28.1
3.11          -21.9
3.61          -14.2
4.11          -9.3
5.11          -4.3
6.11          -2.3
8.11          -0.8

ClC(Cl)C1CC1 and acetamide, CC(N)=O, Cl···H

distance (Å)  interaction energy (kJ/mol)
2.10          -16.5
2.30          -31.2
2.50          -34.5
2.70          -32.6
2.90          -28.9
3.20          -22.7
3.50          -17.3
4.00          -11.1
4.50          -7.3
5.50          -3.6
6.50          -2.0
8.50          -0.8

C=CC[P@@H]C=O and furan, c1ccoc1, P···C

distance (Å)  interaction energy (kJ/mol)
3.44          -10.9
3.64          -18.8
3.84          -20.6
4.04          -19.5
4.24          -17.3
4.54          -13.5
4.84          -10.2
5.34          -6.3
5.84          -3.9
6.84          -1.6
7.84          -0.8
9.84          -0.2

NC(=S)NCCl and ethane, CC, Cl···C

distance (Å)  interaction energy (kJ/mol)
3.37          -7.7
3.57          -10.8
3.77          -11.6
3.97          -11.1
4.17          -10.2
4.47          -8.4
4.77          -6.7
5.27          -4.4
5.77          -2.8
6.77          -1.2
7.77          -0.5
9.77          -0.1

chlorobenzene, Clc1ccccc1 and cyclopentane, C1CCCC1, Cl···H

distance (Å)  interaction energy (kJ/mol)
2.51          -6.3
2.71          -12.5
2.91          -13.8
3.11          -12.9
3.31          -11.3
3.61          -8.6
3.91          -6.3
4.41          -3.7
4.91          -2.3
5.91          -1.0
6.91          -0.4
8.91          -0.1

c1cnc[nH]1 and toluene, Cc1ccccc1, N···C

distance (Å)  interaction energy (kJ/mol)
3.04          -15.7
3.24          -23.6
3.44          -25.5
3.64          -24.4
3.84          -22.0
4.14          -17.8
4.44          -13.9
4.94          -9.1
5.44          -6.0
6.44          -2.8
7.44          -1.5
9.44          -0.5